Computed torsional profiles of O=C1C[C@@H](OC(F)(F)F)N1 (isolated molecules, the rest relaxed at each angle, atoms numbered as in the SMILES, hydrogens last, ±0.4 kJ/mol)

C3-C4-O5-C6 angle (degrees): torsional energy (kJ/mol)
0: 16
60: 13
120: 14
180: 0
240: 5
300: 10